Conformers, computed (isolated molecules, atoms numbered as in the SMILES, hydrogens last, from a machine-learned potential, ±0.4 kJ/mol)

**C=CCS/C=C\Br**

conformer	shape	energy above the lowest (kJ/mol)
1	C1-C2-C3-S4 -118°; C2-C3-S4-C5 63°; C3-S4-C5-C6 175°	0.00
2	C1-C2-C3-S4 -3°; C2-C3-S4-C5 -70°; C3-S4-C5-C6 -179°	4.56
3	C1-C2-C3-S4 -118°; C2-C3-S4-C5 -75°; C3-S4-C5-C6 174°	6.50
4	C1-C2-C3-S4 -113°; C2-C3-S4-C5 -167°; C3-S4-C5-C6 179°	6.87
5	C1-C2-C3-S4 0°; C2-C3-S4-C5 180°; C3-S4-C5-C6 -179°	10.53

**NC(=O)[C@H]1[C@H](Sc2cscn2)CC[C@@]23NCN[C@@H]2NC[C@H]13**

conformer	shape	energy above the lowest (kJ/mol)
1	H22-N1-C2-O3 12°; N1-C2-C4-C5 109°; C4-C5-S6-C7 -62°; C5-S6-C7-C8 -106°; C2 on C4 equatorial; S6 on C5 equatorial; N15 on C14 axial; C18 on C14 equatorial; C20 on C21 equatorial; hydrogen bond N1-H···N11 2.17 Å	0.00
2	H22-N1-C2-O3 160°; N1-C2-C4-C5 110°; C4-C5-S6-C7 -62°; C5-S6-C7-C8 -105°; C2 on C4 equatorial; S6 on C5 equatorial; N15 on C14 axial; C18 on C14 equatorial; C20 on C21 equatorial; hydrogen bond N1-H···N11 2.17 Å	0.41
3	H22-N1-C2-O3 12°; N1-C2-C4-C5 108°; C4-C5-S6-C7 -62°; C5-S6-C7-C8 -106°; C2 on C4 equatorial; S6 on C5 equatorial; N15 on C14 axial; C18 on C14 equatorial; C20 on C21 equatorial; hydrogen bond N1-H···N11 2.15 Å	2.30
4	H22-N1-C2-O3 12°; N1-C2-C4-C5 112°; C4-C5-S6-C7 -62°; C5-S6-C7-C8 -107°; C2 on C4 equatorial; S6 on C5 equatorial; N15 on C14 axial; C18 on C14 equatorial; C20 on C21 equatorial; hydrogen bond N1-H···N11 2.20 Å	8.72
5	H22-N1-C2-O3 -158°; N1-C2-C4-C5 -30°; C4-C5-S6-C7 135°; C5-S6-C7-C8 137°; C2 on C4 equatorial; S6 on C5 equatorial; N15 on C14 axial; C18 on C14 equatorial; C20 on C21 equatorial; hydrogen bond N1-H···N11 2.18 Å	15.93

**CC(=O)Nc1ccc2ccc(C#N)cc2n1**

conformer	shape	energy above the lowest (kJ/mol)
1	C1-C2-N4-C5 179°; C2-N4-C5-C6 -1°	0.00
2	C1-C2-N4-C5 -1°; C2-N4-C5-C6 -179°	13.55
3	C1-C2-N4-C5 -1°; C2-N4-C5-C6 1°	22.60

**Cc1cc(C=O)nc(C=O)c1**

conformer	shape	energy above the lowest (kJ/mol)
1	C3-C4-C5-O6 0°; N7-C8-C9-O10 180°	0.00
2	C3-C4-C5-O6 -180°; N7-C8-C9-O10 -179°	17.54

**N#CN1CCO[C@H](C=O)C1**

conformer	shape	energy above the lowest (kJ/mol)
1	O6-C7-C8-O9 -159°	0.00
2	O6-C7-C8-O9 -163°	5.04
3	O6-C7-C8-O9 4°	8.12
4	O6-C7-C8-O9 -2°	11.39
5	O6-C7-C8-O9 -166°	26.80